Calculated electron affinities of radicals (gas phase, 298.15 K, ±0.5 kcal/mol):

radical: anion, electron affinity (kcal/mol)
- C1=N[N]CC1: C1=N[N-]CC1, 25.1
- C=CCC(O)C[NH]: C=CCC(O)C[NH-], 33.0
- [CH2]C(=O)CC1CCC=C1C=O: [CH2-]C(=O)CC1CCC=C1C=O, 47.9
- CC(=O)[CH]C1CCC=C1C=O: CC(=O)[CH-]C1CCC=C1C=O, 47.9
- CC(C)CC=C[S]: CC(C)CC=C[S-], 50.2
- C=CCC([O])CN: C=CCC([O-])CN, 53.8
- [CH2]C(=O)c1cocc1C(C)=O: [CH2-]C(=O)c1cocc1C(C)=O, 55.9
- [O]c1cnc(O)cn1: [O-]c1cnc(O)cn1, 61.4
- [C]#CCC1CCN=N1: [C-]#CCC1CCN=N1, 73.4